Reaction energies (calculated, gas phase, 298.15 K, from a machine-learned potential, ±0.7 kcal/mol)

{"reaction": "CCC1CC(=O)N(Cl)C(Cl)C1 + Cl ⇌ CCC1CCN(Cl)C(=O)C1 + ClCl", "delta_h_kcal_per_mol": 31.4, "gibbs_energy_of_reaction_kcal_per_mol": 30.6, "log10_k": -22.4}
{"reaction": "O=C1CC(CCCl)CCN1Cl + Cl ⇌ CCC1CCN(Cl)C(=O)C1 + ClCl", "delta_h_kcal_per_mol": 28.6, "gibbs_energy_of_reaction_kcal_per_mol": 27.7, "log10_k": -20.3}